Conformers (calculated, gas phase, atoms numbered as in the SMILES, hydrogens last, from a machine-learned potential, ±0.004 eV)

**Nc1ccnc(CO)n1**

| conformer | shape | ΔE (eV) |
| --- | --- | --- |
| 1 | H10-N1-C2-C3 168°; N5-C6-C7-O8 -2°; C6-C7-O8-H16 2°; hydrogen bond O8-H···N5 2.00 Å | 0.000 |
| 2 | H10-N1-C2-C3 -167°; N5-C6-C7-O8 180°; C6-C7-O8-H16 1°; hydrogen bond O8-H···N9 2.01 Å | 0.027 |
| 3 | H10-N1-C2-C3 -166°; N5-C6-C7-O8 106°; C6-C7-O8-H16 178° | 0.255 |

**Nc1nccc(Cc2ccccc2)n1**

| conformer | shape | ΔE (eV) |
| --- | --- | --- |
| 1 | H15-N1-C2-N3 -17°; C5-C6-C7-C8 -85°; C6-C7-C8-C9 111° | 0.000 |
| 2 | H15-N1-C2-N3 17°; C5-C6-C7-C8 -88°; C6-C7-C8-C9 108° | 0.001 |
| 3 | H15-N1-C2-N3 164°; C5-C6-C7-C8 -74°; C6-C7-C8-C9 112° | 0.005 |
| 4 | H15-N1-C2-N3 -163°; C5-C6-C7-C8 103°; C6-C7-C8-C9 -97° | 0.006 |
| 5 | H15-N1-C2-N3 -18°; C5-C6-C7-C8 46°; C6-C7-C8-C9 68° | 0.007 |

**O=C(O)c1ccnc(CO)n1**

| conformer | shape | ΔE (eV) |
| --- | --- | --- |
| 1 | O1-C2-O3-H12 -180°; O1-C2-C4-C5 0°; N7-C8-C9-O10 0°; C8-C9-O10-H17 -1°; hydrogen bond O3-H···N11 2.01 Å; hydrogen bond O10-H···N7 2.03 Å | 0.000 |
| 2 | O1-C2-O3-H12 -180°; O1-C2-C4-C5 1°; N7-C8-C9-O10 171°; C8-C9-O10-H17 22°; hydrogen bond O3-H···N11 2.05 Å; hydrogen bond O10-H···N11 2.15 Å | 0.070 |
| 3 | O1-C2-O3-H12 0°; O1-C2-C4-C5 -1°; N7-C8-C9-O10 180°; C8-C9-O10-H17 0°; hydrogen bond O10-H···N11 2.02 Å | 0.109 |
| 4 | O1-C2-O3-H12 0°; O1-C2-C4-C5 0°; N7-C8-C9-O10 -1°; C8-C9-O10-H17 1°; hydrogen bond O10-H···N7 2.03 Å | 0.122 |
| 5 | O1-C2-O3-H12 0°; O1-C2-C4-C5 179°; N7-C8-C9-O10 -180°; C8-C9-O10-H17 0°; hydrogen bond O10-H···N11 2.03 Å | 0.155 |

**O=C(O)c1ccnc(S)n1**

| conformer | shape | ΔE (eV) |
| --- | --- | --- |
| 1 | O1-C2-O3-H11 -180°; O1-C2-C4-C5 0°; N7-C8-S9-H14 -1°; hydrogen bond O3-H···N10 2.01 Å | 0.000 |
| 2 | O1-C2-O3-H11 180°; O1-C2-C4-C5 0°; N7-C8-S9-H14 180°; hydrogen bond O3-H···N10 2.01 Å | 0.018 |
| 3 | O1-C2-O3-H11 0°; O1-C2-C4-C5 0°; N7-C8-S9-H14 180° | 0.127 |
| 4 | O1-C2-O3-H11 0°; O1-C2-C4-C5 0°; N7-C8-S9-H14 0° | 0.131 |
| 5 | O1-C2-O3-H11 0°; O1-C2-C4-C5 180°; N7-C8-S9-H14 179° | 0.174 |

**O=C(O)c1nccc(-c2ccccc2)n1**

| conformer | shape | ΔE (eV) |
| --- | --- | --- |
| 1 | O1-C2-O3-H16 180°; O1-C2-C4-N5 -179°; C7-C8-C9-C10 -16°; hydrogen bond O3-H···N5 1.97 Å | 0.000 |
| 2 | O1-C2-O3-H16 180°; O1-C2-C4-N5 -2°; C7-C8-C9-C10 -27°; hydrogen bond O3-H···N15 1.96 Å | 0.037 |
| 3 | O1-C2-O3-H16 0°; O1-C2-C4-N5 179°; C7-C8-C9-C10 180° | 0.129 |
| 4 | O1-C2-O3-H16 0°; O1-C2-C4-N5 -1°; C7-C8-C9-C10 0° | 0.138 |

**O=C(O)c1nccc(C2CC2)n1**

| conformer | shape | ΔE (eV) |
| --- | --- | --- |
| 1 | O1-C2-O3-H13 -180°; O1-C2-C4-N5 180°; C7-C8-C9-C10 -146°; hydrogen bond O3-H···N5 1.97 Å | 0.000 |
| 2 | O1-C2-O3-H13 -180°; O1-C2-C4-N5 0°; C7-C8-C9-C10 147°; hydrogen bond O3-H···N12 1.97 Å | 0.053 |
| 3 | O1-C2-O3-H13 0°; O1-C2-C4-N5 174°; C7-C8-C9-C10 -146° | 0.137 |
| 4 | O1-C2-O3-H13 0°; O1-C2-C4-N5 -179°; C7-C8-C9-C10 35° | 0.230 |
| 5 | O1-C2-O3-H13 0°; O1-C2-C4-N5 2°; C7-C8-C9-C10 -35° | 0.236 |